**Enthalpies of isomers (calculated, gas phase, 298.15 K)**

C7H10O2S (±0.5 kcal/mol):

isomer,relative enthalpy (kcal/mol)
C#CCCC(=O)SCOC,34.2
C=CCC(=O)/C=C(\O)SC,0.0
C#CC[C@@H](C)OC(=O)CS,16.3
C#CCCC(=O)C[S@@](C)=O,41.3

C13H16OS (±0.2 kcal/mol):

isomer,relative enthalpy (kcal/mol)
C=CO[C@@H](/C=C\Cc1ccccc1)SC,1.6
C=CO[C@@H](/C=C/Cc1ccccc1)SC,0.0

C7H8O5 (±0.2 kcal/mol):

isomer,relative enthalpy (kcal/mol)
CC(=O)O/C=C/C(=O)OCC=O,0.0
CC(=O)O/C=C\C(=O)OCC=O,2.1

C4H6O3 (±0.3 kcal/mol):

isomer,relative enthalpy (kcal/mol)
CC(=O)C=C(O)O,0.0
COCC(=O)C=O,37.6

C6H6FN (±0.4 kcal/mol):

isomer,relative enthalpy (kcal/mol)
Cc1cncc(F)c1,6.5
C=C(/C=C\F)CC#N,34.6
Cc1ccc(F)nc1,0.0
3-fluoromethylpyridine (FCc1cccnc1),10.2
Nc1ccc(F)cc1,1.3
N#CCCC=C=CF,53.3

C7H13NO4S (±0.6 kcal/mol):

isomer,relative enthalpy (kcal/mol)
C=C[C@@H](CC[N+](=O)[O-])CS(C)(=O)=O,71.7
CN(C)[C@@H]1C[C@@H](S(C)(=O)=O)C(=O)O1,0.0